Conformers (computed, gas phase, atoms numbered as in the SMILES, hydrogens last, ±0.1 kcal/mol):

O=C(O)c1ccncc1S:

| conformer | shape | energy above the lowest (kcal/mol) |
| --- | --- | --- |
| 1 | O1-C2-O3-H11 0°; O1-C2-C4-C5 -180°; C8-C9-S10-H15 180° | 0.00 |
| 2 | O1-C2-O3-H11 0°; O1-C2-C4-C5 -1°; C8-C9-S10-H15 1° | 1.64 |
| 3 | O1-C2-O3-H11 -1°; O1-C2-C4-C5 -14°; C8-C9-S10-H15 -173° | 2.99 |
| 4 | O1-C2-O3-H11 176°; O1-C2-C4-C5 16°; C8-C9-S10-H15 -111° | 5.11 |

COc1cnnc(C(=O)[C@H]2C[C@](Br)(NN)[C@H](O)[C@@H]2SC)c1:

| conformer | shape | energy above the lowest (kcal/mol) |
| --- | --- | --- |
| 1 | C1-O2-C3-C4 1°; N6-C7-C8-O9 176°; C7-C8-C10-C11 77°; C11-C12-N14-N15 64°; C12-N14-N15-H30 37° | 0.00 |
| 2 | C1-O2-C3-C4 179°; N6-C7-C8-O9 -180°; C7-C8-C10-C11 -66°; C11-C12-N14-N15 60°; C12-N14-N15-H30 -163° | 1.62 |
| 3 | C1-O2-C3-C4 -180°; N6-C7-C8-O9 -175°; C7-C8-C10-C11 67°; C11-C12-N14-N15 -167°; C12-N14-N15-H30 -77° | 2.64 |
| 4 | C1-O2-C3-C4 0°; N6-C7-C8-O9 179°; C7-C8-C10-C11 -65°; C11-C12-N14-N15 60°; C12-N14-N15-H30 -162° | 3.04 |
| 5 | C1-O2-C3-C4 -179°; N6-C7-C8-O9 -168°; C7-C8-C10-C11 -66°; C11-C12-N14-N15 173°; C12-N14-N15-H30 -39° | 3.34 |

COc1cnnc(C(=O)[C@H]2C[C@@](Br)(NN)[C@H](O)[C@H]2SC)c1:

| conformer | shape | energy above the lowest (kcal/mol) |
| --- | --- | --- |
| 1 | C1-O2-C3-C4 -180°; N6-C7-C8-O9 176°; C7-C8-C10-C11 156°; C11-C12-N14-N15 -62°; C12-N14-N15-H30 79° | 0.00 |
| 2 | C1-O2-C3-C4 179°; N6-C7-C8-O9 171°; C7-C8-C10-C11 170°; C11-C12-N14-N15 -178°; C12-N14-N15-H30 41° | 0.11 |
| 3 | C1-O2-C3-C4 180°; N6-C7-C8-O9 172°; C7-C8-C10-C11 158°; C11-C12-N14-N15 176°; C12-N14-N15-H30 -160° | 1.26 |
| 4 | C1-O2-C3-C4 -179°; N6-C7-C8-O9 -177°; C7-C8-C10-C11 -54°; C11-C12-N14-N15 178°; C12-N14-N15-H30 -159° | 2.44 |
| 5 | C1-O2-C3-C4 -1°; N6-C7-C8-O9 178°; C7-C8-C10-C11 -54°; C11-C12-N14-N15 -176°; C12-N14-N15-H30 -71° | 2.67 |